**Calculated isomers (gas phase, 298.15 K)**

C10H14ClN3S (±0.2 kcal/mol)

{"isomer": "Clc1nn[nH]c1C[C@@H]1CC[C@H]2SCC[C@H]12", "relative_enthalpy_kcal_per_mol": 8.5}
{"isomer": "Clc1nn[nH]c1C[C@@H]1CC[C@@H]2SCC[C@@H]12", "relative_enthalpy_kcal_per_mol": 7.0}
{"isomer": "Clc1nn[nH]c1C[C@@H]1CC[C@@H]2SCC[C@H]12", "relative_enthalpy_kcal_per_mol": 0.9}
{"isomer": "Clc1nn[nH]c1C[C@@H]1CC[C@H]2SCC[C@@H]12", "relative_enthalpy_kcal_per_mol": 0.0}

C9H14N4OS (±0.7 kcal/mol)

{"isomer": "C1N[C@@H]2CC[C@@H]2C[C@H]1COc1nnns1", "relative_enthalpy_kcal_per_mol": 42.9}
{"isomer": "CC(=O)[C@@H]1C[C@H](Cc2nnn[nH]2)CCS1", "relative_enthalpy_kcal_per_mol": 4.1}
{"isomer": "C[C@@]12Sc3[nH]nnc3C[C@@H]1CCN[C@H]2O", "relative_enthalpy_kcal_per_mol": 0.0}

C12H22FNO2 (±0.3 kcal/mol)

{"isomer": "C[C@@H](CCO)[C@@H]1CC[C@@]2(F)CC[C@H](O)N[C@H]12", "relative_enthalpy_kcal_per_mol": 5.3}
{"isomer": "C[C@@H](CCO)[C@@H]1CC[C@@]2(F)CC[C@@H](O)N[C@@H]12", "relative_enthalpy_kcal_per_mol": 0.6}
{"isomer": "C[C@@H](CCO)[C@@H]1CC[C@@]2(F)CC[C@H](O)N[C@@H]12", "relative_enthalpy_kcal_per_mol": 0.4}
{"isomer": "C[C@@H](CCO)[C@H]1CC[C@@]2(F)CC[C@@H](O)N[C@@H]12", "relative_enthalpy_kcal_per_mol": 0.0}

C16H20O2 (±0.3 kcal/mol)

{"isomer": "C=C[C@@H](CC(C)=O)OC/C=C\\c1ccc(C)cc1", "relative_enthalpy_kcal_per_mol": 2.3}
{"isomer": "C=C[C@@H](CC(C)=O)OC/C=C/c1ccc(C)cc1", "relative_enthalpy_kcal_per_mol": 0.0}